# Vibrations, computed (isolated molecules, harmonic)

## CC(=O)c1ncc(OCCO)nc1N, C8H11N3O3

Harmonic vibrations (cm^-1): 34, 53, 85, 88, 120, 123, 163, 216, 231, 253, 278, 313, 338, 366, 406, 424, 500, 503, 549, 588, 598, 616, 698, 715, 734, 760, 806, 875, 898, 913, 964, 1008, 1048, 1057, 1103, 1112, 1130, 1152, 1234, 1241, 1259, 1273, 1351, 1368, 1390, 1404, 1409, 1439, 1452, 1468, 1476, 1499, 1507, 1514, 1577, 1605, 1638, 1711, 3030, 3060, 3062, 3113, 3123, 3134, 3170, 3202, 3539, 3723, 3836
Zero-point energy: 5.370 eV
Entropy at 298.15 K (vibrations below 60 cm^-1 counted as 60): 490.5 J/(mol K)
Rotational constants (GHz): 1.959, 0.312, 0.275

## CC(=O)c1ncc([Si](C)(C)C)c(B(O)O)c1Cl, C10H15BClNO3Si

Harmonic vibrations (cm^-1): 14, 38, 41, 59, 64, 113, 128, 132, 146, 151, 163, 167, 180, 186, 204, 210, 222, 239, 271, 286, 315, 327, 370, 419, 456, 499, 504, 544, 557, 573, 593, 627, 643, 653, 682, 698, 705, 708, 771, 775, 781, 801, 847, 866, 868, 891, 955, 982, 1018, 1038, 1042, 1107, 1137, 1200, 1238, 1288, 1291, 1296, 1298, 1320, 1388, 1407, 1428, 1456, 1461, 1463, 1466, 1470, 1474, 1475, 1478, 1482, 1535, 1588, 1761, 3028, 3030, 3032, 3060, 3107, 3108, 3110, 3115, 3130, 3134, 3135, 3171, 3174, 3836, 3881
Zero-point energy: 6.576 eV
Entropy at 298.15 K (vibrations below 60 cm^-1 counted as 60): 615.4 J/(mol K)
Rotational constants (GHz): 0.577, 0.276, 0.206

## CC(=O)c1ncc2c(n1)[C@@H](F)CC2, C9H9FN2O

Harmonic vibrations (cm^-1): 25, 71, 124, 130, 152, 164, 259, 307, 338, 369, 416, 428, 480, 532, 576, 619, 676, 707, 744, 779, 824, 864, 907, 930, 966, 977, 986, 1044, 1046, 1080, 1130, 1168, 1191, 1216, 1228, 1284, 1293, 1322, 1345, 1354, 1368, 1400, 1420, 1465, 1468, 1476, 1480, 1495, 1606, 1630, 1777, 3058, 3060, 3066, 3111, 3119, 3130, 3136, 3170, 3170
Zero-point energy: 4.628 eV
Entropy at 298.15 K (vibrations below 60 cm^-1 counted as 60): 436.7 J/(mol K)
Rotational constants (GHz): 1.717, 0.527, 0.425

## CC(=O)c1nccc(S(=O)(=O)c2[nH]nnc2NB(O)O)c1N, C9H11BN6O5S

Harmonic vibrations (cm^-1): 18, 38, 47, 63, 78, 100, 104, 130, 143, 164, 177, 198, 223, 259, 269, 279, 299, 327, 355, 373, 378, 391, 428, 456, 474, 494, 530, 554, 563, 580, 602, 610, 620, 626, 638, 640, 669, 681, 715, 742, 757, 772, 792, 801, 816, 866, 871, 902, 975, 986, 1021, 1033, 1047, 1107, 1115, 1132, 1142, 1147, 1164, 1189, 1240, 1271, 1275, 1297, 1306, 1328, 1339, 1375, 1391, 1405, 1446, 1461, 1464, 1473, 1490, 1516, 1528, 1595, 1605, 1640, 1646, 1730, 3062, 3137, 3173, 3195, 3217, 3474, 3549, 3593, 3605, 3688, 3888
Zero-point energy: 6.452 eV
Entropy at 298.15 K (vibrations below 60 cm^-1 counted as 60): 604.5 J/(mol K)
Rotational constants (GHz): 0.517, 0.147, 0.141